## Computed isomers of C4H7NO2 (gas phase, 298.15 K, from a machine-learned potential, ±0.007 eV)

isomer	relative enthalpy (eV)
C/C(O)=C\C(N)=O	0.453
C/C(O)=C/C(N)=O	0.000